Computed conformers of COC(=O)c1cc(S(C)(=O)=O)ccc1Cl (isolated molecules, atoms numbered as in the SMILES, hydrogens last, ±0.4 kJ/mol)

| conformer | shape | energy above the lowest (kJ/mol) |
| --- | --- | --- |
| 1 | C1-O2-C3-O4 1°; O2-C3-C5-C6 29°; C6-C7-S8-C9 -92° | 0.0 |
| 2 | C1-O2-C3-O4 0°; O2-C3-C5-C6 -32°; C6-C7-S8-C9 -91° | 0.1 |
| 3 | C1-O2-C3-O4 -2°; O2-C3-C5-C6 138°; C6-C7-S8-C9 84° | 0.4 |
| 4 | C1-O2-C3-O4 3°; O2-C3-C5-C6 -141°; C6-C7-S8-C9 86° | 2.2 |